## Electron affinities of radicals (calculated, isolated molecules, 298.15 K, machine-learned potential, ±1.7 kJ/mol)

radical: anion | electron affinity (kJ/mol)
C[C](F)C#N: C[C-](F)C#N | 131.5